Reaction enthalpies from bond strengths, computed (isolated molecules, 298.15 K, bond dissociation enthalpies in kJ/mol, ±2 kJ/mol)

CC(C)(C)c1ccc2nc(C(C)(C)C)[nH]c2c1 + OO → CC(C)(C)c1nc2ccc(O)cc2[nH]1 + CC(C)(C)O; broken C-C in CC(C)(C)c1ccc2nc(C(C)(C)C)[nH]c2c1 411.9, O-O in OO 209.5; formed C-O in CC(C)(C)c1nc2ccc(O)cc2[nH]1 463.8, C-O in CC(C)(C)O 402.1; ΔH 621.4 - 865.9 = -244.5 kJ/mol

CC(=O)c1ccc(C)[nH]1 + [H][H] → CC(=O)c1ccc[nH]1 + C; broken C-C in CC(=O)c1ccc(C)[nH]1 466.4, H-H in [H][H] 435.4; formed C-H in CC(=O)c1ccc[nH]1 500.3, C-H in C 438.0; ΔH 901.8 - 938.3 = -36.5 kJ/mol